Calculated isomers (gas phase, 298.15 K):

C10H17NO (±0.5 kcal/mol)

| isomer | relative enthalpy (kcal/mol) |
| --- | --- |
| CC(C)[C@](O)(C#N)CC1CCC1 | 0.0 |
| C=CC[C@H](C=C)N/C=C\CCO | 25.4 |
| C=CC/C=C\N[C@H](C=C)COC | 35.6 |

C9H9FO (±0.2 kcal/mol)

| isomer | relative enthalpy (kcal/mol) |
| --- | --- |
| O/C=C\Cc1ccc(F)cc1 | 0.0 |
| O/C=C/Cc1ccc(F)cc1 | 0.1 |

C18H24F2N2S (±0.3 kcal/mol)

| isomer | relative enthalpy (kcal/mol) |
| --- | --- |
| C=C(c1cncc(C[C@H]2C[C@H]3[C@H](SC)CCN[C@H]3C2)c1)C(F)F | 0.0 |
| C=C(c1cncc(C[C@H]2C[C@@H]3[C@@H](C2)NCC[C@H]3SC)c1)C(F)F | 1.4 |
| C=C(c1cncc(C[C@H]2C[C@H]3[C@@H](C2)NCC[C@@H]3SC)c1)C(F)F | 1.5 |
| C=C(c1cncc(C[C@H]2C[C@@H]3[C@H](SC)CCN[C@H]3C2)c1)C(F)F | 3.5 |

C7H9FO (±0.19 kcal/mol)

| isomer | relative enthalpy (kcal/mol) |
| --- | --- |
| CC#C/C=C\[C@H](O)CF | 0.0 |
| CC#C/C=C/[C@H](O)CF | 0.5 |

C5H10N2O (±0.18 kcal/mol)

| isomer | relative enthalpy (kcal/mol) |
| --- | --- |
| CC(=O)/N=C/N(C)C | 0.0 |
| CC(=O)/N=C\N(C)C | 6.4 |

C10H11BrO (±0.2 kcal/mol)

| isomer | relative enthalpy (kcal/mol) |
| --- | --- |
| COc1ccc([C@H]2C[C@@H]2Br)cc1 | 0.0 |
| COc1ccc([C@H]2C[C@H]2Br)cc1 | 0.7 |

C3H7FO2 (±0.3 kcal/mol)

| isomer | relative enthalpy (kcal/mol) |
| --- | --- |
| CO[C@](C)(O)F | 0.0 |
| CC(O)(O)CF | 1.3 |
| OCC[C@H](O)F | 3.2 |
| OC(O)CCF | 4.5 |
| OC[C@H](O)CF | 12.5 |
| CO[C@H](O)CF | 17.5 |

C9H14O4S (±0.2 kcal/mol)

| isomer | relative enthalpy (kcal/mol) |
| --- | --- |
| C=C[C@H](OC/C=C/[C@H]1CO1)S(C)(=O)=O | 0.0 |
| C=C[C@H](OC/C=C/[C@@H]1CO1)S(C)(=O)=O | 0.2 |
| C=C[C@H](OC/C=C\[C@@H]1CO1)S(C)(=O)=O | 2.4 |
| C=C[C@H](OC/C=C\[C@H]1CO1)S(C)(=O)=O | 2.6 |